Relaxed molecules, calculated positions (Å). Atoms in the order of the SMILES, hydrogens last

{"atoms": ["O", "N", "O", "C", "C", "Br", "C", "C", "C", "C", "F", "C", "C", "H", "H", "H", "H", "H", "H", "H"],
 "positions": [[-0.346, -0.469, -3.148], [0.552, 0.05, -2.508], [1.679, -0.402, -2.366], [0.263, 1.366, -1.852], [0.792, 1.357, -0.43], [0.449, 3.153, 0.275], [0.178, 0.299, 0.434], [0.994, -0.684, 0.987], [0.453, -1.706, 1.76], [-0.913, -1.719, 1.965], [-1.447, -2.697, 2.71], [-1.754, -0.757, 1.429], [-1.198, 0.253, 0.661], [0.766, 2.118, -2.455], [-0.812, 1.502, -1.897], [1.872, 1.26, -0.438], [2.059, -0.659, 0.805], [1.07, -2.478, 2.194], [-2.816, -0.808, 1.621], [-1.839, 1.024, 0.254]]}

Bonds of each atom but hydrogen, with their lengths:
O1: N2 1.219
N2: O1 1.219, O3 1.223, C4 1.499
O3: N2 1.223
C4: N2 1.499, C5 1.517, H14 1.087, H15 1.085
C5: C4 1.517, Br6 1.960, C7 1.498, H16 1.084
Br6: C5 1.960
C7: C5 1.498, C8 1.392, C13 1.395
C8: C7 1.392, C9 1.391, H17 1.081
C9: C8 1.391, C10 1.381, H18 1.079
C10: C9 1.381, F11 1.340, C12 1.386
F11: C10 1.340
C12: C10 1.386, C13 1.385, H19 1.080
C13: C7 1.395, C12 1.385, H20 1.082

Double bond: O1=N2
Aromatic bonds: C7:C8, C7:C13, C8:C9, C9:C10, C10:C12, C12:C13

C5 [C@@H]: H16, Br6, C7 clockwise seen from C4

SMILES: O=[N+]([O-])C[C@@H](Br)c1ccc(F)cc1

{"atoms": ["C", "C", "C", "C", "C", "C", "O", "C", "O", "C", "C", "C", "O", "O", "H", "H", "H", "H", "H", "H", "H", "H", "H", "H", "H", "H", "H", "H", "H", "H"],
 "positions": [[1.37, 0.799, -0.662], [2.057, -0.317, 0.123], [2.491, 0.206, 1.491], [3.284, -0.797, -0.648], [1.113, -1.532, 0.291], [-0.178, -1.175, 0.962], [-0.341, -1.169, 2.165], [-1.375, -0.801, 0.071], [-1.359, -1.056, -1.112], [-2.553, -0.175, 0.77], [-3.557, 0.379, -0.218], [-2.995, 1.554, -0.968], [-1.951, 2.101, -0.727], [-3.818, 1.956, -1.954], [0.523, 1.225, -0.122], [1.002, 0.437, -1.623], [2.077, 1.608, -0.848], [3.015, -0.567, 2.055], [1.64, 0.536, 2.084], [3.166, 1.054, 1.365], [3.784, -1.609, -0.119], [3.004, -1.154, -1.64], [3.997, 0.019, -0.769], [1.608, -2.284, 0.907], [0.898, -1.95, -0.693], [-3.005, -0.939, 1.405], [-2.185, 0.598, 1.445], [-4.462, 0.714, 0.29], [-3.859, -0.372, -0.946], [-3.389, 2.712, -2.375]]}

Bonds of each atom but hydrogen, with their lengths:
C1: C2 1.528, H15 1.091, H16 1.091, H17 1.090
C2: C1 1.528, C3 1.528, C4 1.527, C5 1.548
C3: C2 1.528, H18 1.091, H19 1.088, H20 1.091
C4: C2 1.527, H21 1.090, H22 1.091, H23 1.090
C5: C2 1.548, C6 1.498, H24 1.091, H25 1.091
C6: C5 1.498, O7 1.214, C8 1.538
O7: C6 1.214
C8: C6 1.538, O9 1.210, C10 1.506
O9: C8 1.210
C10: C8 1.506, C11 1.514, H26 1.091, H27 1.090
C11: C10 1.514, C12 1.503, H28 1.091, H29 1.089
C12: C11 1.503, O13 1.203, O14 1.346
O13: C12 1.203
O14: C12 1.346, H30 0.966

Double bonds: C6=O7, C8=O9, C12=O13

SMILES: CC(C)(C)CC(=O)C(=O)CCC(=O)O

{"atoms": ["C", "C", "C", "S", "C", "N", "H", "H", "H", "H", "H", "H", "H", "H", "H", "H", "H"],
 "positions": [[1.377, 0.328, -2.088], [0.317, -0.398, -1.271], [-0.582, 0.574, -0.523], [-1.877, -0.214, 0.46], [-0.894, -0.841, 1.863], [-0.332, 0.134, 2.768], [0.918, 0.992, -2.822], [2.01, -0.376, -2.625], [2.019, 0.935, -1.448], [-0.303, -1.02, -1.919], [0.8, -1.073, -0.563], [-1.11, 1.218, -1.226], [0.005, 1.232, 0.123], [-0.093, -1.47, 1.48], [-1.587, -1.481, 2.405], [0.383, 0.682, 2.31], [-1.048, 0.778, 3.077]]}

Bonds of each atom but hydrogen, with their lengths:
C1: C2 1.523, H7 1.091, H8 1.088, H9 1.091
C2: C1 1.523, C3 1.521, H10 1.091, H11 1.091
C3: C2 1.521, S4 1.807, H12 1.090, H13 1.093
S4: C3 1.807, C5 1.824
C5: S4 1.824, N6 1.444, H14 1.088, H15 1.088
N6: C5 1.444, H16 1.011, H17 1.011

SMILES: CCCSCN